## Bond lengths and angles, calculated (gas phase, atoms numbered as in the SMILES, hydrogens last)

### COc1c[nH]c([N+](=O)[O-])n1

bond: length (Å)
- C1-O2: 1.427
- O2-C3: 1.337
- C3:C4: 1.383
- C4:N5: 1.370
- N5:C6: 1.343
- C6-N7: 1.433
- N7=O8: 1.215
- N7-O9: 1.232
- C6:N10: 1.312
- N10:C3: 1.356
- C1-H11: 1.088
- C1-H12: 1.088
- C1-H13: 1.084
- C4-H14: 1.072
- N5-H15: 1.006

angle: value (degrees)
- C1-O2-C3: 114.8
- O2-C3-C4: 124.9
- O2-C3-N10: 123.5
- C4-C3-N10: 111.6
- C3-C4-N5: 104.4
- C4-N5-C6: 106.6
- N5-C6-N7: 120.0
- N5-C6-N10: 113.7
- N7-C6-N10: 126.3
- C6-N7-O8: 118.4
- C6-N7-O9: 115.6
- O8-N7-O9: 126.0
- C6-N10-C3: 103.7

### COc1nc(C(F)(F)F)c[nH]1

bond: length (Å)
- C1-O2: 1.432
- O2-C3: 1.329
- C3:N4: 1.302
- N4:C5: 1.382
- C5-C6: 1.483
- C6-F7: 1.337
- C6-F8: 1.340
- C6-F9: 1.337
- C5:C10: 1.359
- C10:N11: 1.380
- N11:C3: 1.357
- C1-H12: 1.083
- C1-H13: 1.087
- C1-H14: 1.087
- C10-H15: 1.073
- N11-H16: 1.003

angle: value (degrees)
- C1-O2-C3: 113.7
- O2-C3-N4: 128.0
- O2-C3-N11: 118.8
- N4-C3-N11: 113.2
- C3-N4-C5: 103.8
- N4-C5-C6: 120.9
- N4-C5-C10: 111.8
- C6-C5-C10: 127.3
- C5-C6-F7: 112.2
- C5-C6-F8: 110.4
- C5-C6-F9: 112.3
- F7-C6-F8: 107.4
- F7-C6-F9: 106.8
- F8-C6-F9: 107.4